## Geometry and vibrations (computed, gas phase, Å, at the energy minimum)

### C=C[C@H](OC/C=C\Oc1ccccc1)[N+](=O)[O-], C12H13NO4

Frequencies (harmonic, cm-1): 24, 34, 40, 54, 73, 98, 115, 136, 172, 219, 238, 270, 310, 341, 368, 419, 421, 477, 497, 541, 554, 580, 621, 640, 660, 671, 705, 767, 782, 808, 844, 853, 895, 918, 945, 958, 968, 985, 991, 1004, 1011, 1018, 1024, 1043, 1058, 1087, 1101, 1153, 1173, 1190, 1217, 1247, 1282, 1304, 1315, 1320, 1325, 1356, 1380, 1397, 1408, 1436, 1449, 1493, 1520, 1531, 1623, 1642, 1647, 1697, 1705, 3077, 3086, 3145, 3166, 3179, 3187, 3194, 3198, 3201, 3207, 3213, 3214, 3263
Zero-point energy: 147.9 kcal/mol
Entropy at 298.15 K (vibrations below 60 cm^-1 counted as 60): 534.2 J/(mol K)
Rotational constants (GHz): 0.993, 0.262, 0.228

30
C=C[C@H](OC/C=C\Oc1ccccc1)[N+](=O)[O-]
H 2.948 -2.236 3.410
C -1.424 -0.589 0.608
H 0.181 -3.456 0.993
H -2.897 3.221 -3.846
C -1.338 0.807 -1.287
C 1.766 -0.688 1.513
C 3.310 -1.220 3.383
H -1.520 -2.020 2.107
C -2.460 2.544 -3.127
C -3.238 1.559 -2.535
C 2.831 -0.345 2.506
H -2.324 -0.058 0.889
H -3.279 -0.113 -1.180
H -4.282 1.463 -2.796
H 3.184 0.677 2.464
C -0.973 -1.673 1.243
H -0.497 3.408 -3.260
O 2.646 -1.200 -0.645
N 2.331 -0.312 0.119
C 0.267 -2.388 0.815
C -1.110 2.648 -2.798
C -0.542 1.782 -1.874
H 4.073 -0.927 4.088
C -2.681 0.675 -1.613
H 0.502 1.842 -1.600
H 0.909 -0.016 1.593
O 2.423 0.888 -0.094
H 0.464 -2.221 -0.242
O 1.432 -2.008 1.575
O -0.702 -0.043 -0.408

### C[Si](C)(C)[C@]1([C@H](O)c2nc(Cl)no2)C[C@@H](F)CC[C@@H]1N, C12H21ClFN3O2Si

Frequencies (harmonic, cm-1): 31, 54, 75, 81, 93, 117, 143, 162, 165, 169, 180, 189, 198, 219, 230, 240, 245, 252, 258, 264, 291, 310, 317, 340, 350, 370, 381, 417, 458, 478, 505, 542, 552, 594, 656, 671, 686, 690, 692, 703, 751, 767, 769, 783, 797, 834, 860, 866, 871, 878, 920, 931, 941, 965, 1003, 1008, 1017, 1037, 1061, 1068, 1101, 1122, 1131, 1146, 1173, 1208, 1221, 1255, 1278, 1292, 1298, 1299, 1306, 1317, 1331, 1342, 1352, 1360, 1361, 1393, 1409, 1416, 1422, 1455, 1458, 1459, 1469, 1475, 1475, 1485, 1492, 1499, 1512, 1519, 1608, 1655, 2961, 2980, 3009, 3024, 3028, 3029, 3039, 3046, 3059, 3093, 3098, 3104, 3105, 3109, 3120, 3122, 3124, 3154, 3477, 3489, 3568
Zero-point energy: 209.2 kcal/mol
Entropy at 298.15 K (vibrations below 60 cm^-1 counted as 60): 625.2 J/(mol K)
Rotational constants (GHz): 0.418, 0.210, 0.182

41
C[Si](C)(C)[C@]1([C@H](O)c2nc(Cl)no2)C[C@@H](F)CC[C@@H]1N
H 1.611 0.507 3.031
Si -0.137 0.462 1.321
O 0.293 -2.958 1.500
C 0.536 -2.583 0.243
H -1.332 -0.255 -2.301
N 1.422 -3.662 1.937
H -2.717 0.994 -0.060
H -0.291 2.597 2.465
C 2.193 -3.626 0.885
H 0.272 2.915 0.831
H 2.345 0.685 1.441
H 0.438 1.300 -3.452
H -1.319 -1.369 2.538
H 1.547 2.008 -0.717
N -2.624 0.296 -0.790
C -0.207 -0.240 -0.489
H -1.027 2.491 -1.045
C -0.497 -1.779 -0.490
H -2.430 -0.068 2.135
H 0.634 2.931 -2.814
C -0.425 2.317 1.417
H -1.276 0.148 3.451
C 1.453 1.366 -1.595
C -0.966 1.801 -1.887
H -2.353 -1.405 -0.186
H -1.739 2.104 -2.597
Cl 3.719 -4.357 0.889
H -0.405 -2.096 -1.539
C -1.290 0.386 -1.409
C 1.155 -0.062 -1.200
C 1.577 0.149 2.000
C 0.406 1.902 -2.540
H 1.971 -0.444 -0.591
C -1.412 -0.289 2.458
H 1.158 -0.656 -2.122
H -3.336 0.506 -1.478
F 2.694 1.391 -2.229
N 1.692 -2.973 -0.204
H -1.439 2.611 1.141
H 1.849 -0.907 2.019
O -1.745 -2.138 0.032

### C[Si](C)(C)[C@]1([C@@H](O)c2nc(Cl)no2)C[C@@H](F)CC[C@H]1N, C12H21ClFN3O2Si

Frequencies (harmonic, cm-1): 24, 48, 56, 64, 74, 110, 126, 154, 159, 169, 185, 188, 193, 207, 218, 222, 234, 250, 268, 275, 300, 321, 324, 347, 355, 365, 377, 423, 448, 452, 467, 521, 568, 626, 654, 678, 684, 692, 701, 715, 740, 755, 769, 789, 799, 825, 849, 864, 869, 876, 923, 932, 946, 954, 1003, 1011, 1020, 1053, 1070, 1085, 1092, 1113, 1140, 1153, 1174, 1188, 1232, 1242, 1264, 1280, 1287, 1288, 1296, 1307, 1318, 1331, 1348, 1354, 1388, 1405, 1412, 1419, 1426, 1456, 1463, 1466, 1471, 1477, 1483, 1494, 1496, 1502, 1504, 1519, 1599, 1662, 2998, 3022, 3025, 3027, 3030, 3049, 3058, 3059, 3069, 3089, 3097, 3103, 3103, 3104, 3114, 3121, 3125, 3138, 3471, 3522, 3582
Zero-point energy: 209.2 kcal/mol
Entropy at 298.15 K (vibrations below 60 cm^-1 counted as 60): 634.5 J/(mol K)
Rotational constants (GHz): 0.438, 0.200, 0.173

41
C[Si](C)(C)[C@]1([C@@H](O)c2nc(Cl)no2)C[C@@H](F)CC[C@H]1N
F 2.292 2.457 1.664
O -2.557 1.042 2.037
C 0.242 -1.250 -2.925
C 2.038 1.045 -2.234
C 2.024 0.142 2.121
H -0.175 1.589 1.559
H 0.883 -2.005 -2.467
H 2.809 0.371 -1.857
C -0.890 1.603 -2.739
Cl -3.378 -1.723 4.433
H -0.602 1.813 -3.770
H -0.882 -2.445 1.005
H 1.903 0.586 3.109
O -2.214 -0.762 -0.924
H 1.381 -1.922 2.268
N -0.272 -2.297 0.207
H -1.980 1.153 -0.334
C 0.581 -1.119 0.443
N -2.397 -1.153 1.998
H 0.333 2.321 0.053
H 0.297 -3.126 0.103
H -0.768 -1.650 -2.980
C -0.086 0.177 -0.118
H 1.500 -1.287 -0.130
H 2.506 1.088 0.238
C -2.920 -0.691 3.172
C 0.423 1.417 0.659
H 3.037 -0.256 2.068
N -3.045 0.602 3.276
H -0.884 2.553 -2.202
Si 0.303 0.371 -1.998
H 0.603 -1.090 -3.943
H -1.907 1.213 -2.746
C 0.989 -0.968 1.912
H 0.097 -0.762 2.505
C 1.862 1.256 1.098
H -1.708 -1.586 -0.790
C -1.635 0.160 -0.036
H 2.185 2.024 -1.778
C -2.193 -0.045 1.350
H 2.207 1.155 -3.307

### C=C(CO)C1CC1, C6H10O

Frequencies (harmonic, cm-1): 45, 97, 201, 222, 304, 337, 435, 486, 658, 713, 752, 807, 842, 920, 927, 932, 979, 1000, 1050, 1067, 1081, 1122, 1144, 1198, 1206, 1227, 1273, 1359, 1411, 1434, 1460, 1474, 1510, 1517, 1698, 3030, 3096, 3146, 3148, 3156, 3171, 3234, 3237, 3248, 3834
Zero-point energy: 93.2 kcal/mol
Entropy at 298.15 K (vibrations below 60 cm^-1 counted as 60): 359.8 J/(mol K)
Rotational constants (GHz): 4.395, 1.835, 1.509

17
C=C(CO)C1CC1
H -2.218 1.624 -0.956
O -2.078 0.811 -1.446
H 1.304 -1.851 0.001
H 0.173 0.507 2.265
H 0.589 0.822 -1.341
C 2.025 0.231 0.219
H 2.049 -1.167 -1.519
H -1.629 0.123 2.151
C -1.796 -0.213 -0.498
C 1.585 -0.975 -0.564
C -0.581 0.106 0.328
H -2.656 -0.389 0.153
H 2.790 0.861 -0.207
C 0.682 0.231 -0.441
H -1.624 -1.111 -1.090
H 2.067 0.134 1.293
C -0.680 0.257 1.651

### O/N=C/[C@H]1C[C@@]2(C(F)(F)F)CC[C@@H](Cl)[C@@H]2C[C@H]1Cl, C11H14Cl2F3NO

Frequencies (harmonic, cm-1): 40, 45, 66, 89, 97, 125, 155, 159, 176, 194, 258, 264, 292, 305, 310, 320, 366, 376, 390, 408, 442, 506, 522, 536, 549, 566, 591, 617, 638, 699, 723, 761, 776, 835, 849, 911, 944, 952, 964, 981, 1000, 1013, 1031, 1070, 1071, 1108, 1129, 1154, 1168, 1175, 1189, 1197, 1209, 1217, 1232, 1251, 1255, 1270, 1284, 1306, 1310, 1316, 1325, 1344, 1351, 1359, 1370, 1389, 1412, 1437, 1448, 1492, 1494, 1498, 1515, 1700, 3014, 3048, 3067, 3071, 3088, 3089, 3107, 3113, 3117, 3121, 3128, 3137, 3146, 3845
Zero-point energy: 155.8 kcal/mol
Entropy at 298.15 K (vibrations below 60 cm^-1 counted as 60): 548.9 J/(mol K)
Rotational constants (GHz): 0.483, 0.261, 0.194

32
O/N=C/[C@H]1C[C@@]2(C(F)(F)F)CC[C@@H](Cl)[C@@H]2C[C@H]1Cl
H 0.549 5.120 -2.884
C 0.218 -0.784 1.101
H 1.982 2.405 -1.712
C -1.942 -0.660 -0.328
H -0.793 1.958 -0.463
N 0.316 3.604 -1.829
O 1.131 4.396 -2.647
H 0.665 2.610 1.314
H 0.665 0.526 2.743
H -0.845 -2.709 -1.401
H -0.207 0.250 -2.162
C 0.235 1.604 -0.539
H -1.067 -3.763 0.728
Cl 0.797 -2.458 3.182
H -0.891 0.857 1.983
C -0.252 -2.049 1.794
F -2.372 0.480 0.233
H -1.248 -1.947 2.213
C 0.787 1.616 0.893
H 1.290 -0.109 -1.312
H 0.851 -2.377 -1.093
C 0.949 2.577 -1.422
H 0.689 -3.722 0.798
F -2.602 -1.650 0.294
F -2.383 -0.652 -1.594
C -0.147 -2.323 -0.662
C -0.425 -0.851 -0.293
Cl 2.576 1.354 0.878
H 1.281 -0.960 0.895
C -0.201 -3.109 0.675
C 0.140 0.562 1.789
C 0.252 0.202 -1.175